Bonds broken and formed (calculated, gas phase, 298.15 K, bond dissociation enthalpies in kJ/mol, machine-learned potential, ±2 kJ/mol)

OCc1cc2ccc(Br)cc2o1 + N (ammonia) → NCc1cc2ccc(Br)cc2o1 + O (water): ΔH -18.4 kJ/mol
  broken: C-O in OCc1cc2ccc(Br)cc2o1 321.8, N-H in N (ammonia) 448.6
  formed: C-N in NCc1cc2ccc(Br)cc2o1 292.4, O-H in O (water) 496.4

OCc1cc2ccc(F)cc2o1 + C (methane) → Cc1ccc2cc(CO)oc2c1 + F (hydrogen fluoride): ΔH -37.5 kJ/mol
  broken: C-F in OCc1cc2ccc(F)cc2o1 527.6, C-H in C (methane) 438.0
  formed: C-C in Cc1ccc2cc(CO)oc2c1 432.8, F-H in F (hydrogen fluoride) 570.3